Bond dissociation enthalpy by substituent, calculated (isolated molecules, 298.15 K, ±2 kJ/mol)

| substituent | molecule | product | bond dissociation enthalpy (kJ/mol) |
| --- | --- | --- | --- |
| cyclopropyl | CC(C)(C)c1cccc(C2CC2)n1 | CC(C)(C)c1[c]ccc(C2CC2)n1 + [H] | 466 |
| aminomethyl | CC(C)(C)c1cccc(CN)n1 | CC(C)(C)c1[c]ccc(CN)n1 + [H] | 469 |
| ethynyl | C#Cc1cccc(C(C)(C)C)n1 | C#Cc1cc[c]c(C(C)(C)C)n1 + [H] | 469 |
| cyano | CC(C)(C)c1cccc(C#N)n1 | CC(C)(C)c1[c]ccc(C#N)n1 + [H] | 470 |
| methylsulfonyl | CC(C)(C)c1cccc(S(C)(=O)=O)n1 | CC(C)(C)c1[c]ccc(S(C)(=O)=O)n1 + [H] | 470 |
| hydroxymethyl | CC(C)(C)c1cccc(CO)n1 | CC(C)(C)c1[c]ccc(CO)n1 + [H] | 471 |
| carboxy | CC(C)(C)c1cccc(C(=O)O)n1 | CC(C)(C)c1[c]ccc(C(=O)O)n1 + [H] | 471 |
| methylthio | CSc1cccc(C(C)(C)C)n1 | CSc1cc[c]c(C(C)(C)C)n1 + [H] | 471 |
| acetamido | CC(=O)Nc1cccc(C(C)(C)C)n1 | CC(=O)Nc1cc[c]c(C(C)(C)C)n1 + [H] | 472 |
| amino | CC(C)(C)c1cccc(N)n1 | CC(C)(C)c1[c]ccc(N)n1 + [H] | 473 |
| fluoro | CC(C)(C)c1cccc(F)n1 | CC(C)(C)c1[c]ccc(F)n1 + [H] | 474 |
| hydroxy | CC(C)(C)c1cccc(O)n1 | CC(C)(C)c1[c]ccc(O)n1 + [H] | 475 |